**Reaction enthalpies from bond strengths (computed, gas phase, 298.15 K, bond dissociation enthalpies in kJ/mol, machine-learned potential, ±2 kJ/mol)**

COCC=CC[SiH3] + chlorine, ClCl -> hydrogen chloride, Cl + [SiH3]CC=CCOCCl; broken H-C in COCC=CC[SiH3] 403.7, Cl-Cl in chlorine, ClCl 242.0; formed H-Cl in hydrogen chloride, Cl 431.1, C-Cl in [SiH3]CC=CCOCCl 354.0; ΔH 645.7 - 785.1 = -139.4 kJ/mol